Conformers (computed, gas phase, atoms numbered as in the SMILES, hydrogens last, from a machine-learned potential, ±0.1 kcal/mol)

C/C=C\[C@H](O)Oc1ccccc1

conformer,shape,relative energy (kcal/mol)
1,C2-C3-C4-O5 -69°; C3-C4-O5-H19 -43°; C3-C4-O6-C7 -163°; C4-O6-C7-C8 166°,0.00
2,C2-C3-C4-O5 -114°; C3-C4-O5-H19 -171°; C3-C4-O6-C7 -86°; C4-O6-C7-C8 12°,2.04

C/C=C\[C@H](O)c1ccc(F)cc1

conformer,shape,relative energy (kcal/mol)
1,C2-C3-C4-O5 -120°; C3-C4-O5-H19 48°; C3-C4-C6-C7 -67°,0.00
2,C2-C3-C4-O5 -135°; C3-C4-O5-H19 -174°; C3-C4-C6-C7 -102°,0.56
3,C2-C3-C4-O5 -136°; C3-C4-O5-H19 -176°; C3-C4-C6-C7 81°,0.56
4,C2-C3-C4-O5 15°; C3-C4-O5-H19 -174°; C3-C4-C6-C7 -119°,2.29
5,C2-C3-C4-O5 33°; C3-C4-O5-H19 46°; C3-C4-C6-C7 -83°,2.62

CC[C@H](O)/C=C/Br

conformer,shape,relative energy (kcal/mol)
1,C1-C2-C3-O4 -174°; C2-C3-O4-H14 -177°; C2-C3-C5-C6 -121°,0.00
2,C1-C2-C3-O4 -61°; C2-C3-O4-H14 -177°; C2-C3-C5-C6 -122°,0.07
3,C1-C2-C3-O4 -63°; C2-C3-O4-H14 62°; C2-C3-C5-C6 122°,0.75
4,C1-C2-C3-O4 62°; C2-C3-O4-H14 -178°; C2-C3-C5-C6 -119°,0.76
5,C1-C2-C3-O4 60°; C2-C3-O4-H14 59°; C2-C3-C5-C6 122°,0.94

16
CC[C@H](O)/C=C/Br conformer 1, 0.00 kcal/mol
C 1.157 0.938 1.240
C 1.184 0.659 -0.255
C 0.266 -0.483 -0.652
O 0.501 -0.728 -2.036
C -1.179 -0.155 -0.423
C -1.949 -0.881 0.378
Br -3.766 -0.491 0.686
H 0.165 1.245 1.570
H 1.857 1.730 1.498
H 1.436 0.050 1.807
H 2.191 0.394 -0.577
H 0.892 1.547 -0.820
H 0.528 -1.370 -0.063
H -0.105 -1.413 -2.325
H -1.578 0.703 -0.952
H -1.600 -1.745 0.924

16
CC[C@H](O)/C=C/Br conformer 2, 0.07 kcal/mol
C 0.521 2.205 -0.550
C 0.827 0.727 -0.360
C -0.337 -0.034 0.247
O -0.593 0.548 1.523
C -0.027 -1.493 0.397
C -0.767 -2.434 -0.177
Br -0.396 -4.272 -0.016
H 0.295 2.678 0.402
H 1.368 2.721 -0.998
H -0.339 2.341 -1.206
H 1.072 0.262 -1.316
H 1.693 0.600 0.293
H -1.216 0.082 -0.399
H -1.298 0.049 1.942
H 0.831 -1.754 1.006
H -1.633 -2.225 -0.788

16
CC[C@H](O)/C=C/Br conformer 3, 0.75 kcal/mol
C 0.105 1.476 1.723
C -0.578 0.729 0.587
C 0.236 -0.462 0.089
O 1.483 -0.061 -0.455
C -0.517 -1.216 -0.962
C -0.047 -1.424 -2.184
Br -1.034 -2.363 -3.487
H -0.520 2.289 2.087
H 0.309 0.810 2.563
H 1.048 1.921 1.402
H -0.755 1.396 -0.259
H -1.550 0.361 0.920
H 0.406 -1.141 0.936
H 1.991 0.357 0.243
H -1.494 -1.588 -0.680
H 0.917 -1.084 -2.524

16
CC[C@H](O)/C=C/Br conformer 4, 0.76 kcal/mol
C 0.756 -0.291 1.856
C -0.502 -0.635 1.070
C -0.324 -0.586 -0.441
O 0.657 -1.567 -0.771
C 0.105 0.763 -0.939
C -0.638 1.465 -1.787
Br -0.130 3.160 -2.432
H 1.053 0.746 1.704
H 0.585 -0.429 2.922
H 1.582 -0.932 1.556
H -0.829 -1.645 1.322
H -1.315 0.044 1.335
H -1.279 -0.844 -0.910
H 0.811 -1.527 -1.717
H 1.059 1.144 -0.598
H -1.591 1.132 -2.170

CC[C@H](O)/C=C\Br

conformer,shape,relative energy (kcal/mol)
1,C1-C2-C3-O4 -174°; C2-C3-O4-H14 178°; C2-C3-C5-C6 -113°,0.00
2,C1-C2-C3-O4 -62°; C2-C3-O4-H14 176°; C2-C3-C5-C6 -117°,0.13
3,C1-C2-C3-O4 -63°; C2-C3-O4-H14 66°; C2-C3-C5-C6 -86°,0.69
4,C1-C2-C3-O4 63°; C2-C3-O4-H14 175°; C2-C3-C5-C6 -102°,0.75
5,C1-C2-C3-O4 -176°; C2-C3-O4-H14 54°; C2-C3-C5-C6 -104°,0.93

16
CC[C@H](O)/C=C\Br conformer 1, 0.00 kcal/mol
C 1.639 0.663 0.678
C 1.222 -0.546 -0.146
C -0.271 -0.816 -0.076
O -0.493 -2.046 -0.764
C -1.064 0.275 -0.726
C -1.890 1.137 -0.143
Br -2.233 1.190 1.713
H 1.145 1.570 0.331
H 2.714 0.820 0.615
H 1.381 0.527 1.728
H 1.729 -1.444 0.209
H 1.500 -0.416 -1.194
H -0.569 -0.911 0.972
H -1.429 -2.252 -0.713
H -0.949 0.356 -1.802
H -2.434 1.895 -0.682

16
CC[C@H](O)/C=C\Br conformer 2, 0.13 kcal/mol
C 1.248 0.661 -1.801
C -0.043 0.252 -1.108
C 0.192 -0.240 0.309
O 1.025 -1.396 0.217
C -1.097 -0.599 0.980
C -1.634 -0.031 2.054
Br -0.861 1.416 2.990
H 1.930 -0.183 -1.871
H 1.748 1.456 -1.247
H 1.049 1.028 -2.807
H -0.538 -0.545 -1.667
H -0.735 1.095 -1.061
H 0.700 0.541 0.881
H 1.229 -1.686 1.108
H -1.644 -1.425 0.537
H -2.570 -0.344 2.488

16
CC[C@H](O)/C=C\Br conformer 3, 0.69 kcal/mol
C -0.442 -1.888 -0.944
C 0.416 -0.720 -0.480
C -0.414 0.461 0.013
O -1.220 1.014 -1.023
C 0.465 1.574 0.483
C 0.980 1.713 1.698
Br 0.650 0.498 3.106
H -1.105 -2.226 -0.147
H 0.178 -2.731 -1.241
H -1.053 -1.620 -1.807
H 1.058 -0.372 -1.291
H 1.064 -1.038 0.339
H -1.048 0.128 0.842
H -1.874 0.360 -1.273
H 0.717 2.322 -0.260
H 1.630 2.522 1.987

16
CC[C@H](O)/C=C\Br conformer 4, 0.75 kcal/mol
C -1.837 -0.739 -0.017
C -0.652 -0.531 -0.949
C 0.681 -0.388 -0.228
O 0.927 -1.620 0.448
C 0.682 0.743 0.755
C 1.227 1.945 0.593
Br 2.116 2.494 -0.979
H -1.670 -1.592 0.636
H -2.745 -0.921 -0.589
H -2.012 0.139 0.605
H -0.798 0.362 -1.559
H -0.559 -1.379 -1.629
H 1.458 -0.212 -0.975
H 1.799 -1.573 0.844
H 0.189 0.553 1.702
H 1.196 2.719 1.342

CC[C@H](O)/C=C/C#N

conformer,shape,relative energy (kcal/mol)
1,C1-C2-C3-O4 -63°; C2-C3-O4-H15 62°; C2-C3-C5-C6 122°,0.00
2,C1-C2-C3-O4 60°; C2-C3-O4-H15 59°; C2-C3-C5-C6 123°,0.25
3,C1-C2-C3-O4 -175°; C2-C3-O4-H15 180°; C2-C3-C5-C6 -120°,0.44
4,C1-C2-C3-O4 -176°; C2-C3-O4-H15 53°; C2-C3-C5-C6 118°,0.51
5,C1-C2-C3-O4 -176°; C2-C3-O4-H15 47°; C2-C3-C5-C6 -111°,1.43

17
CC[C@H](O)/C=C/C#N conformer 1, 0.00 kcal/mol
C -1.023 2.188 -0.756
C 0.096 1.217 -0.410
C -0.391 -0.225 -0.292
O -1.325 -0.389 0.760
C 0.756 -1.148 -0.044
C 0.847 -1.950 1.021
C 1.979 -2.801 1.216
N 2.891 -3.495 1.384
H -0.639 3.200 -0.864
H -1.784 2.220 0.025
H -1.506 1.911 -1.694
H 0.868 1.256 -1.181
H 0.566 1.495 0.535
H -0.852 -0.513 -1.246
H -2.094 0.149 0.565
H 1.548 -1.135 -0.781
H 0.065 -1.978 1.764

17
CC[C@H](O)/C=C/C#N conformer 2, 0.25 kcal/mol
C -0.424 -1.692 0.862
C -0.993 -0.319 1.184
C -0.763 0.714 0.078
O -1.360 0.324 -1.147
C 0.693 0.937 -0.162
C 1.286 0.768 -1.347
C 2.690 0.982 -1.513
N 3.828 1.146 -1.659
H -0.841 -2.077 -0.066
H 0.658 -1.654 0.749
H -0.655 -2.397 1.658
H -2.069 -0.388 1.359
H -0.556 0.070 2.107
H -1.189 1.669 0.411
H -2.300 0.212 -0.997
H 1.276 1.246 0.696
H 0.721 0.460 -2.213

17
CC[C@H](O)/C=C/C#N conformer 3, 0.44 kcal/mol
C 1.023 1.568 0.880
C -0.437 1.465 0.466
C -0.678 0.396 -0.585
O -2.046 0.499 -0.961
C -0.397 -0.978 -0.063
C 0.529 -1.786 -0.590
C 0.783 -3.096 -0.077
N 1.002 -4.160 0.325
H 1.163 2.374 1.597
H 1.661 1.773 0.020
H 1.375 0.646 1.342
H -1.070 1.247 1.328
H -0.784 2.410 0.049
H -0.030 0.590 -1.448
H -2.229 -0.167 -1.628
H -0.998 -1.309 0.776
H 1.134 -1.472 -1.431

17
CC[C@H](O)/C=C/C#N conformer 4, 0.51 kcal/mol
C -1.537 -1.465 -0.633
C -0.054 -1.421 -0.293
C 0.613 -0.085 -0.618
O 2.005 -0.132 -0.361
C 0.035 1.035 0.182
C 0.744 1.768 1.045
C 0.136 2.820 1.798
N -0.348 3.673 2.415
H -1.933 -2.467 -0.482
H -1.710 -1.193 -1.675
H -2.114 -0.788 -0.007
H 0.109 -1.634 0.764
H 0.470 -2.194 -0.862
H 0.435 0.140 -1.679
H 2.370 -0.885 -0.829
H -1.017 1.241 0.040
H 1.797 1.588 1.196